Calculated bond strengths (gas phase, 298.15 K, ±0.5 kcal/mol)

FC(F)(F)c1cnc(Br)nc1

bond	radicals formed	bond dissociation enthalpy (kcal/mol)
C-F	[F] (fluorine atom) + F[C](F)c1cnc(Br)nc1	118.6
C-C	F[C](F)F + Brc1nc[c]cn1	109.7
C-Br	FC(F)(F)c1cn[c]nc1 + [Br] (bromine atom)	77.7
C-H	FC(F)(F)c1[c]nc(Br)nc1 + [H] (hydrogen atom)	108.3

FC(F)(F)c1cnc(Cc2ccccc2)nc1

bond	radicals formed	bond dissociation enthalpy (kcal/mol)
C-F	[F] (fluorine atom) + F[C](F)c1cnc(Cc2ccccc2)nc1	119.5
C-C	F[C](F)F + [c]1cnc(Cc2ccccc2)nc1	110.2
C-C	FC(F)(F)c1cn[c]nc1 + [CH2]c1ccccc1 (benzyl radical)	91.1
C-C	[CH2]c1ncc(C(F)(F)F)cn1 + [c]1ccccc1 (phenyl radical)	93.3
C-H	FC(F)(F)c1[c]nc(Cc2ccccc2)nc1 + [H] (hydrogen atom)	107.1
C-H	FC(F)(F)c1cnc([CH]c2ccccc2)nc1 + [H] (hydrogen atom)	82.3
C-H	FC(F)(F)c1cnc(Cc2[c]cccc2)nc1 + [H] (hydrogen atom)	113.2
C-H	FC(F)(F)c1cnc(Cc2c[c]ccc2)nc1 + [H] (hydrogen atom)	112.7
C-H	FC(F)(F)c1cnc(Cc2cc[c]cc2)nc1 + [H] (hydrogen atom)	112.9

FC(F)(F)c1cnc(Cl)nc1

bond	radicals formed	bond dissociation enthalpy (kcal/mol)
C-F	[F] (fluorine atom) + F[C](F)c1cnc(Cl)nc1	118.7
C-C	F[C](F)F + Clc1nc[c]cn1	110.0
C-Cl	FC(F)(F)c1cn[c]nc1 + [Cl] (chlorine atom)	93.5
C-H	FC(F)(F)c1[c]nc(Cl)nc1 + [H] (hydrogen atom)	108.4

FC(F)(F)c1cncnc1

bond	radicals formed	bond dissociation enthalpy (kcal/mol)
C-F	[F] (fluorine atom) + F[C](F)c1cncnc1	118.8
C-C	F[C](F)F + [c]1cncnc1	109.2
C-H	FC(F)(F)c1[c]ncnc1 + [H] (hydrogen atom)	107.5
C-H	FC(F)(F)c1cn[c]nc1 + [H] (hydrogen atom)	109.6

FC(F)(F)c1ncc(C2CC2)cn1

bond	radicals formed	bond dissociation enthalpy (kcal/mol)
C-F	[F] (fluorine atom) + F[C](F)c1ncc(C2CC2)cn1	117.9
C-C	F[C](F)F + [c]1ncc(C2CC2)cn1	104.2
C-C	FC(F)(F)c1nc[c]cn1 + [CH]1CC1	115.7
C-H	FC(F)(F)c1n[c]c(C2CC2)cn1 + [H] (hydrogen atom)	107.6
C-H	FC(F)(F)c1ncc([C]2CC2)cn1 + [H] (hydrogen atom)	98.1
C-H	FC(F)(F)c1ncc(C2[CH]C2)cn1 + [H] (hydrogen atom)	108.7

FC(F)(F)c1ncc(S)cn1

bond	radicals formed	bond dissociation enthalpy (kcal/mol)
C-F	[F] (fluorine atom) + F[C](F)c1ncc(S)cn1	117.0
C-C	F[C](F)F + Sc1cn[c]nc1	104.0
C-S	FC(F)(F)c1nc[c]cn1 + [SH] (sulfanyl radical)	89.0
C-H	FC(F)(F)c1n[c]c(S)cn1 + [H] (hydrogen atom)	107.9
S-H	FC(F)(F)c1ncc([S])cn1 + [H] (hydrogen atom)	82.2

Fc1cnc(Br)nc1

bond	radicals formed	bond dissociation enthalpy (kcal/mol)
C-F	[F] (fluorine atom) + Brc1nc[c]cn1	124.8
C-Br	Fc1cn[c]nc1 + [Br] (bromine atom)	77.9
C-H	Fc1[c]nc(Br)nc1 + [H] (hydrogen atom)	108.4

Fc1cnc(C(F)(F)F)nc1

bond	radicals formed	bond dissociation enthalpy (kcal/mol)
C-F	[F] (fluorine atom) + FC(F)(F)c1nc[c]cn1	125.1
C-C	Fc1cn[c]nc1 + F[C](F)F	104.0
C-F	F[C](F)c1ncc(F)cn1 + [F] (fluorine atom)	117.8
C-H	Fc1[c]nc(C(F)(F)F)nc1 + [H] (hydrogen atom)	108.7